Calculated tautomers (isolated molecules, 298.15 K, from a machine-learned potential, ±0.018 eV):

tautomer A: tautomer B | ΔH (A to B) (eV) | ΔG (A to B) (eV) | B at equilibrium (%)
C=Cc1scc(C)c1O: C=CC1SC=C(C)C1=O | 0.163 | 0.163 | <1
C=Cn1nc(Br)nc1N: C=Cn1nc(Br)[nH]c1=N | 0.550 | 0.540 | <1
C=Cn1nc(Br)nc1N: C=Cn1[nH]c(Br)nc1=N | 0.950 | 0.958 | <1
C=Cn1nc(C)c(CN)c1O: C=Cn1[nH]c(C)c(CN)c1=O | 0.214 | 0.184 | <1
C=Cn1nc(C)c(CN)c1O: C=CN1N=C(C)C(CN)C1=O | 0.002 | -0.018 | 67